# Proton affinities, computed (gas phase, 298.15 K, machine-learned potential, ±2 kJ/mol)

## C#Cc1ccc(C=C)nc1

ion formed,atom,proton affinity (kJ/mol)
C#Cc1ccc(C=C)[nH+]c1,N,934

## N#Cc1ccc(C(CO)CO)cc1

ion formed,atom,proton affinity (kJ/mol)
N#Cc1ccc(C(CO)C[OH2+])cc1,O,836
[NH+]#Cc1ccc(C(CO)CO)cc1,N,832

## COc1ccc(-c2ccc(CCO)s2)cc1

ion formed,atom,proton affinity (kJ/mol)
COc1ccc(-c2ccc(CC[OH2+])s2)cc1,O,823
C[OH+]c1ccc(-c2ccc(CCO)s2)cc1,O,794

## N#CCNC(=O)C[N+](=O)[O-]

ion formed,atom,proton affinity (kJ/mol)
N#CCNC(=[OH+])C[N+](=O)[O-],O,803